# Computed vibrations (isolated molecules, harmonic)

## CC(=O)C[C@H]1C=C(B(O)O)C1, C7H11BO3

Harmonic vibrations (cm^-1): 32, 36, 52, 85, 104, 134, 158, 246, 314, 328, 379, 450, 459, 486, 517, 578, 593, 610, 674, 809, 821, 840, 889, 929, 957, 964, 990, 1014, 1034, 1057, 1076, 1132, 1156, 1183, 1204, 1213, 1244, 1262, 1345, 1381, 1392, 1404, 1420, 1452, 1475, 1481, 1486, 1637, 1771, 3016, 3044, 3053, 3053, 3074, 3108, 3114, 3164, 3173, 3857, 3884
Zero-point energy: 111.2 kcal/mol
Entropy at 298.15 K (vibrations below 60 cm^-1 counted as 60): 459.2 J/(mol K)
Rotational constants (GHz): 2.734, 0.453, 0.423

## O=C(Nc1nnns1)N[C@H]1C[C@@H](CN[C@H](Cl)c2cnsn2)CCN1, C11H16ClN9OS2

Harmonic vibrations (cm^-1): 8, 13, 19, 28, 40, 46, 64, 74, 100, 113, 127, 136, 145, 198, 221, 237, 258, 281, 300, 310, 317, 350, 362, 377, 392, 428, 452, 472, 505, 515, 534, 559, 590, 607, 636, 646, 663, 695, 712, 718, 746, 753, 769, 771, 794, 815, 826, 854, 864, 882, 898, 918, 930, 945, 998, 999, 1013, 1021, 1043, 1074, 1109, 1124, 1142, 1150, 1167, 1176, 1178, 1202, 1223, 1230, 1252, 1276, 1279, 1287, 1294, 1308, 1334, 1343, 1352, 1364, 1369, 1376, 1399, 1404, 1406, 1420, 1431, 1447, 1478, 1493, 1496, 1508, 1514, 1517, 1546, 1554, 1567, 1759, 2956, 3002, 3008, 3014, 3030, 3041, 3069, 3082, 3095, 3096, 3144, 3224, 3515, 3539, 3609, 3626
Zero-point energy: 191.1 kcal/mol
Entropy at 298.15 K (vibrations below 60 cm^-1 counted as 60): 671.2 J/(mol K)
Rotational constants (GHz): 0.270, 0.067, 0.060